**Exchange of chlorine for hydroxyl with O by substituent, computed (isolated molecules, 298.15 K, ±3 kJ/mol)**

{"substituent": "cyano", "molecule": "CCC(Cl)CC#N", "product": "CCC(O)CC#N + Cl", "reaction_enthalpy_kj_per_mol": 14.9}
{"substituent": "ethynyl", "molecule": "C#CCC(Cl)CC", "product": "C#CCC(O)CC + Cl", "reaction_enthalpy_kj_per_mol": 16.6}
{"substituent": "fluoro", "molecule": "CCC(Cl)CF", "product": "CCC(O)CF + Cl", "reaction_enthalpy_kj_per_mol": 16.8}
{"substituent": "methoxymethyl", "molecule": "CCC(Cl)CCOC", "product": "CCC(O)CCOC + Cl", "reaction_enthalpy_kj_per_mol": 18.5}
{"substituent": "phenyl", "molecule": "CCC(Cl)Cc1ccccc1", "product": "CCC(O)Cc1ccccc1 + Cl", "reaction_enthalpy_kj_per_mol": 18.5}
{"substituent": "H", "molecule": "CCC(C)Cl", "product": "CCC(C)O + Cl", "reaction_enthalpy_kj_per_mol": 24.3}
{"substituent": "methyl", "molecule": "CCC(Cl)CC", "product": "CCC(O)CC + Cl", "reaction_enthalpy_kj_per_mol": 25.4}